## Effects of one substituent, calculated (isolated molecules, 298.15 K, ±0.5 kcal/mol)

### Bond dissociation enthalpy

substituent,molecule,product,bond dissociation enthalpy (kcal/mol)
amino,NCNC(=O)NCC=O,NCN[C]=O + [NH]CC=O,93.6
methylthio,CSCNC(=O)NCC=O,CSCN[C]=O + [NH]CC=O,94.4
isopropyl,CC(C)CNC(=O)NCC=O,CC(C)CN[C]=O + [NH]CC=O,94.7
tert-butyl,CC(C)(C)CNC(=O)NCC=O,CC(C)(C)CN[C]=O + [NH]CC=O,94.7
H,CNC(=O)NCC=O,CN[C]=O + [NH]CC=O,94.8
ethyl,CCCNC(=O)NCC=O,CCCN[C]=O + [NH]CC=O,94.9
cyclopropyl,O=CCNC(=O)NCC1CC1,[NH]CC=O + O=[C]NCC1CC1,94.9
methyl,CCNC(=O)NCC=O,CCN[C]=O + [NH]CC=O,94.9
benzyl,O=CCNC(=O)NCCc1ccccc1,[NH]CC=O + O=[C]NCCc1ccccc1,95.0
vinyl,C=CCNC(=O)NCC=O,C=CCN[C]=O + [NH]CC=O,95.1
ethynyl,C#CCNC(=O)NCC=O,C#CCN[C]=O + [NH]CC=O,95.3
methoxycarbonyl,COC(=O)CNC(=O)NCC=O,COC(=O)CN[C]=O + [NH]CC=O,95.4
phenyl,O=CCNC(=O)NCc1ccccc1,[NH]CC=O + O=[C]NCc1ccccc1,95.4
methoxy,COCNC(=O)NCC=O,COCN[C]=O + [NH]CC=O,95.6
acetyl,CC(=O)CNC(=O)NCC=O,CC(=O)CN[C]=O + [NH]CC=O,95.7
aminomethyl,NCCNC(=O)NCC=O,NCCN[C]=O + [NH]CC=O,95.7
dimethylamino,CN(C)CNC(=O)NCC=O,CN(C)CN[C]=O + [NH]CC=O,95.7
carboxy,O=CCNC(=O)NCC(=O)O,[NH]CC=O + O=[C]NCC(=O)O,95.9
formyl,O=CCNC(=O)NCC=O,[NH]CC=O + O=[C]NCC=O,95.9
carbamoyl,NC(=O)CNC(=O)NCC=O,NC(=O)CN[C]=O + [NH]CC=O,96.4
trifluoromethyl,O=CCNC(=O)NCC(F)(F)F,[NH]CC=O + O=[C]NCC(F)(F)F,96.6
acetoxy,CC(=O)OCNC(=O)NCC=O,CC(=O)OCN[C]=O + [NH]CC=O,96.7
hydroxymethyl,O=CCNC(=O)NCCO,[NH]CC=O + O=[C]NCCO,96.8
fluoro,O=CCNC(=O)NCF,[NH]CC=O + O=[C]NCF,96.8
mercapto,O=CCNC(=O)NCS,[NH]CC=O + O=[C]NCS,96.9
acetamido,CC(=O)NCNC(=O)NCC=O,CC(=O)NCN[C]=O + [NH]CC=O,97.0
cyano,N#CCNC(=O)NCC=O,N#CCN[C]=O + [NH]CC=O,97.1
chloro,O=CCNC(=O)NCCl,[NH]CC=O + O=[C]NCCl,97.4
hydroxy,O=CCNC(=O)NCO,[NH]CC=O + O=[C]NCO,97.5
bromo,O=CCNC(=O)NCBr,[NH]CC=O + O=[C]NCBr,97.6
methylsulfonyl,CS(=O)(=O)CNC(=O)NCC=O,CS(=O)(=O)CN[C]=O + [NH]CC=O,97.8
nitro,O=CCNC(=O)NC[N+](=O)[O-],[NH]CC=O + O=[C]NC[N+](=O)[O-],99.1

### Imine formation with methylamine with CN

substituent,molecule,product,reaction enthalpy (kcal/mol)
methylsulfonyl,CS(=O)(=O)CC(=O)CC(=O)O,CN=C(CC(=O)O)CS(C)(=O)=O + O,-4.1
vinyl,C=CCC(=O)CC(=O)O,C=CCC(CC(=O)O)=NC + O,-3.8
benzyl,O=C(O)CC(=O)CCc1ccccc1,CN=C(CCc1ccccc1)CC(=O)O + O,-3.5
H,CC(=O)CC(=O)O,CN=C(C)CC(=O)O + O,-3.4
carbamoyl,NC(=O)CC(=O)CC(=O)O,CN=C(CC(N)=O)CC(=O)O + O,-3.0
nitro,O=C(O)CC(=O)C[N+](=O)[O-],CN=C(CC(=O)O)C[N+](=O)[O-] + O,-3.0
cyclopropyl,O=C(O)CC(=O)CC1CC1,CN=C(CC(=O)O)CC1CC1 + O,-2.9
bromo,O=C(O)CC(=O)CBr,CN=C(CBr)CC(=O)O + O,-2.8
isopropyl,CC(C)CC(=O)CC(=O)O,CN=C(CC(=O)O)CC(C)C + O,-2.7
tert-butyl,CC(C)(C)CC(=O)CC(=O)O,CN=C(CC(=O)O)CC(C)(C)C + O,-2.7
ethyl,CCCC(=O)CC(=O)O,CCCC(CC(=O)O)=NC + O,-2.6
trifluoromethyl,O=C(O)CC(=O)CC(F)(F)F,CN=C(CC(=O)O)CC(F)(F)F + O,-2.5
hydroxy,O=C(O)CC(=O)CO,CN=C(CO)CC(=O)O + O,-2.5
phenyl,O=C(O)CC(=O)Cc1ccccc1,CN=C(CC(=O)O)Cc1ccccc1 + O,-2.5
acetamido,CC(=O)NCC(=O)CC(=O)O,CN=C(CNC(C)=O)CC(=O)O + O,-2.3
methyl,CCC(=O)CC(=O)O,CCC(CC(=O)O)=NC + O,-2.3
2-hydroxyethyl,O=C(O)CC(=O)CCCO,CN=C(CCCO)CC(=O)O + O,-2.3
aminomethyl,NCCC(=O)CC(=O)O,CN=C(CCN)CC(=O)O + O,-2.2
mercapto,O=C(O)CC(=O)CS,CN=C(CS)CC(=O)O + O,-2.2
methylthio,CSCC(=O)CC(=O)O,CN=C(CSC)CC(=O)O + O,-2.2
cyano,N#CCC(=O)CC(=O)O,CN=C(CC#N)CC(=O)O + O,-2.2
ethynyl,C#CCC(=O)CC(=O)O,C#CCC(CC(=O)O)=NC + O,-2.2
chloro,O=C(O)CC(=O)CCl,CN=C(CCl)CC(=O)O + O,-2.1
2-thienyl,O=C(O)CC(=O)Cc1cccs1,CN=C(CC(=O)O)Cc1cccs1 + O,-2.1
propargyl,C#CCCC(=O)CC(=O)O,C#CCCC(CC(=O)O)=NC + O,-2.1
carboxy,O=C(O)CC(=O)CC(=O)O,CN=C(CC(=O)O)CC(=O)O + O,-2.0
fluoro,O=C(O)CC(=O)CF,CN=C(CF)CC(=O)O + O,-1.9
dimethylamino,CN(C)CC(=O)CC(=O)O,CN=C(CC(=O)O)CN(C)C + O,-1.8
methoxycarbonyl,COC(=O)CC(=O)CC(=O)O,CN=C(CC(=O)O)CC(=O)OC + O,-1.8
acetoxy,CC(=O)OCC(=O)CC(=O)O,CN=C(COC(C)=O)CC(=O)O + O,-1.8
methoxy,COCC(=O)CC(=O)O,CN=C(COC)CC(=O)O + O,-1.6
amino,NCC(=O)CC(=O)O,CN=C(CN)CC(=O)O + O,-1.3
hydroxymethyl,O=C(O)CC(=O)CCO,CN=C(CCO)CC(=O)O + O,-1.3
4-(trifluoromethyl)phenyl,O=C(O)CC(=O)Cc1ccc(C(F)(F)F)cc1,CN=C(CC(=O)O)Cc1ccc(C(F)(F)F)cc1 + O,-1.2

### Proton affinity

substituent,molecule,product,proton affinity (kcal/mol)
nitro,O=CCC(=O)[N+](=O)[O-],O=C(CC=[OH+])[N+](=O)[O-],176.4
cyano,N#CC(=O)CC=O,N#CC(=O)CC=[OH+],181.3
fluoro,O=CCC(=O)F,O=C(F)CC=[OH+],183.4
trifluoromethyl,O=CCC(=O)C(F)(F)F,O=C(CC=[OH+])C(F)(F)F,184.4
chloro,O=CCC(=O)Cl,O=C(Cl)CC=[OH+],186.4
bromo,O=CCC(=O)Br,O=C(Br)CC=[OH+],186.4
trifluoromethoxy,O=CCC(=O)OC(F)(F)F,O=C(CC=[OH+])OC(F)(F)F,188.0
difluoromethyl,O=CCC(=O)C(F)F,O=C(CC=[OH+])C(F)F,188.6
cyanomethyl,N#CCC(=O)CC=O,N#CCC(=O)CC=[OH+],188.9
formyl,O=CCC(=O)C=O,O=CC(=O)CC=[OH+],189.5
carboxy,O=CCC(=O)C(=O)O,O=C(O)C(=O)CC=[OH+],190.5
fluoromethyl,O=CCC(=O)CF,O=C(CF)CC=[OH+],193.6
dihydroxyboryl,O=CCC(=O)B(O)O,O=C(CC=[OH+])B(O)O,193.8
chloromethyl,O=CCC(=O)CCl,O=C(CCl)CC=[OH+],194.1
carboxymethyl,O=CCC(=O)CC(=O)O,O=C(O)CC(=O)CC=[OH+],198.7
2-oxopropyl,CC(=O)CC(=O)CC=O,CC(=O)CC(=O)CC=[OH+],201.1